Calculated bond dissociation enthalpies (gas phase, 298.15 K, machine-learned potential, ±0.5 kcal/mol):

**CSOC(=O)CC(=O)O**

bond: radicals formed, bond dissociation enthalpy (kcal/mol)
O-H: CSOC(=O)CC([O])=O + hydrogen atom ([H]), 111.0
C-O: CSOC(=O)C[C]=O + hydroxyl radical ([OH]), 109.3
C-H: [CH2]SOC(=O)CC(=O)O + hydrogen atom ([H]), 94.2
C-H: CSOC(=O)[CH]C(=O)O + hydrogen atom ([H]), 93.6
C-C: [CH2]C(=O)OSC + O=[C]O, 86.3
C-C: CSO[C]=O + [CH2]C(=O)O, 85.6
C-S: methyl radical ([CH3]) + O=C(O)CC(=O)O[S], 73.9
O-S: C[S] + [O]C(=O)CC(=O)O, 65.1
C-O: CS[O] + O=[C]CC(=O)O, 60.9

**N#CCOC(=O)CC(=O)O**

C-C: [C]#N + [CH2]OC(=O)CC(=O)O, 114.5
O-H: N#CCOC(=O)CC([O])=O + hydrogen atom ([H]), 111.4
C-O: N#CCOC(=O)C[C]=O + hydroxyl radical ([OH]), 109.5
C-O: N#CC[O] + O=[C]CC(=O)O, 100.4
C-H: N#CCOC(=O)[CH]C(=O)O + hydrogen atom ([H]), 94.5
C-H: N#C[CH]OC(=O)CC(=O)O + hydrogen atom ([H]), 91.1
C-C: N#CCO[C]=O + [CH2]C(=O)O, 88.8
C-C: [CH2]C(=O)OCC#N + O=[C]O, 86.0
C-O: [CH2]C#N + [O]C(=O)CC(=O)O, 78.0

**N#COC(=O)CC(=O)O**

O-H: N#COC(=O)CC([O])=O + hydrogen atom ([H]), 112.4
C-O: N#COC(=O)C[C]=O + hydroxyl radical ([OH]), 109.8
C-O: [C]#N + [O]C(=O)CC(=O)O, 103.3
C-H: N#COC(=O)[CH]C(=O)O + hydrogen atom ([H]), 97.0
C-C: N#CO[C]=O + [CH2]C(=O)O, 89.1
C-C: [CH2]C(=O)OC#N + O=[C]O, 84.3
C-O: N#C[O] + O=[C]CC(=O)O, 70.1

**N#Cc1ccc(OC(=O)CC(=O)O)cc1**

C-C: [C]#N + O=C(O)CC(=O)Oc1cc[c]cc1, 134.1
C-H: N#Cc1c[c]c(OC(=O)CC(=O)O)cc1 + hydrogen atom ([H]), 114.9
C-H: N#Cc1[c]cc(OC(=O)CC(=O)O)cc1 + hydrogen atom ([H]), 114.8
O-H: N#Cc1ccc(OC(=O)CC([O])=O)cc1 + hydrogen atom ([H]), 111.5
C-O: N#Cc1ccc(OC(=O)C[C]=O)cc1 + hydroxyl radical ([OH]), 109.7
C-O: N#Cc1cc[c]cc1 + [O]C(=O)CC(=O)O, 102.5
C-H: N#Cc1ccc(OC(=O)[CH]C(=O)O)cc1 + hydrogen atom ([H]), 94.6
C-C: N#Cc1ccc(O[C]=O)cc1 + [CH2]C(=O)O, 86.8
C-C: [CH2]C(=O)Oc1ccc(C#N)cc1 + O=[C]O, 86.4
C-O: N#Cc1ccc([O])cc1 + O=[C]CC(=O)O, 77.8

**NC(=O)OC(=O)CC(=O)O**

N-H: [NH]C(=O)OC(=O)CC(=O)O + hydrogen atom ([H]), 114.6
O-H: NC(=O)OC(=O)CC([O])=O + hydrogen atom ([H]), 111.3
C-O: NC(=O)OC(=O)C[C]=O + hydroxyl radical ([OH]), 109.5
C-N: amino radical ([NH2]) + O=[C]OC(=O)CC(=O)O, 104.1
C-H: NC(=O)OC(=O)[CH]C(=O)O + hydrogen atom ([H]), 95.3
C-O: N[C]=O + [O]C(=O)CC(=O)O, 93.2
C-O: NC([O])=O + O=[C]CC(=O)O, 92.3
C-C: [CH2]C(=O)OC(N)=O + O=[C]O, 86.9
C-C: NC(=O)O[C]=O + [CH2]C(=O)O, 84.6

**Nc1ccc(OC(=O)CC(=O)O)cc1**

C-H: Nc1c[c]c(OC(=O)CC(=O)O)cc1 + hydrogen atom ([H]), 114.5
C-H: Nc1[c]cc(OC(=O)CC(=O)O)cc1 + hydrogen atom ([H]), 113.7
O-H: Nc1ccc(OC(=O)CC([O])=O)cc1 + hydrogen atom ([H]), 110.9
C-O: Nc1ccc(OC(=O)C[C]=O)cc1 + hydroxyl radical ([OH]), 109.5
C-N: amino radical ([NH2]) + O=C(O)CC(=O)Oc1cc[c]cc1, 104.4
C-O: Nc1cc[c]cc1 + [O]C(=O)CC(=O)O, 103.0
C-H: Nc1ccc(OC(=O)[CH]C(=O)O)cc1 + hydrogen atom ([H]), 93.1
N-H: [NH]c1ccc(OC(=O)CC(=O)O)cc1 + hydrogen atom ([H]), 90.6
C-C: [CH2]C(=O)Oc1ccc(N)cc1 + O=[C]O, 86.8
C-C: Nc1ccc(O[C]=O)cc1 + [CH2]C(=O)O, 86.4
C-O: Nc1ccc([O])cc1 + O=[C]CC(=O)O, 71.2

**O=C(O)CC(=O)OB(O)O**

B-O: O=C(O)CC(=O)O[B]O + hydroxyl radical ([OH]), 153.0
B-O: [O]C(=O)CC(=O)O + O[B]O, 138.1
O-H: [O]B(O)OC(=O)CC(=O)O + hydrogen atom ([H]), 121.7
O-H: [O]C(=O)CC(=O)OB(O)O + hydrogen atom ([H]), 111.2
C-O: O=[C]CC(=O)OB(O)O + hydroxyl radical ([OH]), 109.4
C-O: O=[C]CC(=O)O + [O]B(O)O, 108.3
C-H: O=C(O)[CH]C(=O)OB(O)O + hydrogen atom ([H]), 97.3
C-C: [CH2]C(=O)O + O=[C]OB(O)O, 87.8
C-C: O=[C]O + [CH2]C(=O)OB(O)O, 85.4

**O=C(O)CC(=O)OC(F)F**

C-F: O=C(O)CC(=O)O[CH]F + fluorine atom ([F]), 124.3
O-H: [O]C(=O)CC(=O)OC(F)F + hydrogen atom ([H]), 111.6
C-O: O=[C]CC(=O)OC(F)F + hydroxyl radical ([OH]), 109.6
C-H: O=C(O)CC(=O)O[C](F)F + hydrogen atom ([H]), 106.4
C-O: O=[C]CC(=O)O + [O]C(F)F, 101.5
C-O: [O]C(=O)CC(=O)O + F[CH]F, 99.6
C-H: O=C(O)[CH]C(=O)OC(F)F + hydrogen atom ([H]), 94.7
C-C: [CH2]C(=O)O + O=[C]OC(F)F, 87.6
C-C: O=[C]O + [CH2]C(=O)OC(F)F, 85.5